Reaction enthalpies from bond strengths (computed, gas phase, 298.15 K, bond dissociation enthalpies in kJ/mol, machine-learned potential, ±1.8 kJ/mol)

C=CP(=O)(O)O + chlorine, ClCl → hydrogen chloride, Cl + O=P(O)(O)C=CCl; broken H-C in C=CP(=O)(O)O 462.9, Cl-Cl in chlorine, ClCl 242.0; formed H-Cl in hydrogen chloride, Cl 431.1, C-Cl in O=P(O)(O)C=CCl 396.5; ΔH 704.9 - 827.6 = -122.7 kJ/mol

C=CP(C)C + hydrogen bromide, Br → CP(C)C=CBr + hydrogen, [H][H]; broken C-H in C=CP(C)C 456.8, Br-H in hydrogen bromide, Br 364.7; formed C-Br in CP(C)C=CBr 333.2, H-H in hydrogen, [H][H] 435.4; ΔH 821.5 - 768.6 = 52.9 kJ/mol

C=CS + hydrogen chloride, Cl → SC=CCl + hydrogen, [H][H]; broken C-H in C=CS 465.5, Cl-H in hydrogen chloride, Cl 431.1; formed C-Cl in SC=CCl 402.5, H-H in hydrogen, [H][H] 435.4; ΔH 896.6 - 837.9 = 58.7 kJ/mol